**Reaction thermochemistry (computed, gas phase, 298.15 K, from a machine-learned potential, ±0.5 kcal/mol)**

| reaction | type | ΔH (kcal/mol) | ΔG (kcal/mol) |
| --- | --- | --- | --- |
| N=C(N)CCN + ClCl (chlorine) -> N=C(N)C(Cl)CN + Cl (hydrogen chloride) | chlorination of a saturated carbon | -28.8 | -28.1 |
| N=C(N)CCN + C (methane) -> CCCN + N=CN | exchange of groups with methane | 9.0 | 6.5 |
| N=C(N)CCl + C (methane) -> CC(=N)N + CCl (chloromethane) | exchange of groups with methane | 2.0 | 0.6 |
| N=C(N)CCl + O (water) -> N=C(N)CO + Cl (hydrogen chloride) | exchange of chlorine for hydroxyl | 3.1 | 3.8 |